Bond lengths and angles (computed, isolated molecules, atoms numbered as in the SMILES, hydrogens last)

C1CC[C@@H](NC[C@@H]2C[C@@H]3NCNC[C@@H]3CO[C@H]3CCC[C@@H]23)CNC1:

{"bond": "C1-C2", "length_angstrom": 1.532}
{"bond": "C2-C3", "length_angstrom": 1.529}
{"bond": "C3-C4", "length_angstrom": 1.533}
{"bond": "C4-N5", "length_angstrom": 1.462}
{"bond": "N5-C6", "length_angstrom": 1.456}
{"bond": "C6-C7", "length_angstrom": 1.528}
{"bond": "C7-C8", "length_angstrom": 1.539}
{"bond": "C8-C9", "length_angstrom": 1.527}
{"bond": "C9-N10", "length_angstrom": 1.466}
{"bond": "N10-C11", "length_angstrom": 1.443}
{"bond": "C11-N12", "length_angstrom": 1.459}
{"bond": "N12-C13", "length_angstrom": 1.458}
{"bond": "C13-C14", "length_angstrom": 1.527}
{"bond": "C14-C15", "length_angstrom": 1.529}
{"bond": "C15-O16", "length_angstrom": 1.419}
{"bond": "O16-C17", "length_angstrom": 1.423}
{"bond": "C17-C18", "length_angstrom": 1.522}
{"bond": "C18-C19", "length_angstrom": 1.530}
{"bond": "C19-C20", "length_angstrom": 1.544}
{"bond": "C20-C21", "length_angstrom": 1.545}
{"bond": "C4-C22", "length_angstrom": 1.527}
{"bond": "C22-N23", "length_angstrom": 1.459}
{"bond": "N23-C24", "length_angstrom": 1.463}
{"bond": "C24-C1", "length_angstrom": 1.527}
{"bond": "C21-C7", "length_angstrom": 1.527}
{"bond": "C14-C9", "length_angstrom": 1.543}
{"bond": "C21-C17", "length_angstrom": 1.536}

{"angle": "C2-C1-C24", "value_degrees": 115.3}
{"angle": "C1-C2-C3", "value_degrees": 116.0}
{"angle": "C2-C3-C4", "value_degrees": 114.6}
{"angle": "C3-C4-N5", "value_degrees": 109.7}
{"angle": "C3-C4-C22", "value_degrees": 113.4}
{"angle": "N5-C4-C22", "value_degrees": 111.9}
{"angle": "C4-N5-C6", "value_degrees": 113.6}
{"angle": "N5-C6-C7", "value_degrees": 111.8}
{"angle": "C6-C7-C8", "value_degrees": 111.4}
{"angle": "C6-C7-C21", "value_degrees": 111.1}
{"angle": "C8-C7-C21", "value_degrees": 112.3}
{"angle": "C7-C8-C9", "value_degrees": 115.3}
{"angle": "C8-C9-N10", "value_degrees": 107.1}
{"angle": "C8-C9-C14", "value_degrees": 115.5}

C1CC[C@@H](NC[C@@H]2C[C@@H]3NCNC[C@H]3CO[C@@H]3CCC[C@H]23)CNC1:

{"bond": "C1-C2", "length_angstrom": 1.528}
{"bond": "C2-C3", "length_angstrom": 1.549}
{"bond": "C3-C4", "length_angstrom": 1.531}
{"bond": "C4-N5", "length_angstrom": 1.460}
{"bond": "N5-C6", "length_angstrom": 1.456}
{"bond": "C6-C7", "length_angstrom": 1.526}
{"bond": "C7-C8", "length_angstrom": 1.547}
{"bond": "C8-C9", "length_angstrom": 1.528}
{"bond": "C9-N10", "length_angstrom": 1.467}
{"bond": "N10-C11", "length_angstrom": 1.446}
{"bond": "C11-N12", "length_angstrom": 1.460}
{"bond": "N12-C13", "length_angstrom": 1.459}
{"bond": "C13-C14", "length_angstrom": 1.523}
{"bond": "C14-C15", "length_angstrom": 1.519}
{"bond": "C15-O16", "length_angstrom": 1.419}
{"bond": "O16-C17", "length_angstrom": 1.421}
{"bond": "C17-C18", "length_angstrom": 1.520}
{"bond": "C18-C19", "length_angstrom": 1.529}
{"bond": "C19-C20", "length_angstrom": 1.540}
{"bond": "C20-C21", "length_angstrom": 1.550}
{"bond": "C4-C22", "length_angstrom": 1.547}
{"bond": "C22-N23", "length_angstrom": 1.452}
{"bond": "N23-C24", "length_angstrom": 1.454}
{"bond": "C24-C1", "length_angstrom": 1.534}
{"bond": "C21-C7", "length_angstrom": 1.529}
{"bond": "C14-C9", "length_angstrom": 1.532}
{"bond": "C21-C17", "length_angstrom": 1.541}

{"angle": "C2-C1-C24", "value_degrees": 113.6}
{"angle": "C1-C2-C3", "value_degrees": 115.2}
{"angle": "C2-C3-C4", "value_degrees": 114.7}
{"angle": "C3-C4-N5", "value_degrees": 114.2}
{"angle": "C3-C4-C22", "value_degrees": 110.9}
{"angle": "N5-C4-C22", "value_degrees": 107.2}
{"angle": "C4-N5-C6", "value_degrees": 114.6}
{"angle": "N5-C6-C7", "value_degrees": 110.7}
{"angle": "C6-C7-C8", "value_degrees": 109.9}
{"angle": "C6-C7-C21", "value_degrees": 110.2}
{"angle": "C8-C7-C21", "value_degrees": 114.9}
{"angle": "C7-C8-C9", "value_degrees": 113.8}
{"angle": "C8-C9-N10", "value_degrees": 110.5}
{"angle": "C8-C9-C14", "value_degrees": 113.1}

C1CCC(NCC2CCNCC2)CC1:

{"bond": "C1-C2", "length_angstrom": 1.525}
{"bond": "C2-C3", "length_angstrom": 1.525}
{"bond": "C3-C4", "length_angstrom": 1.523}
{"bond": "C4-N5", "length_angstrom": 1.459}
{"bond": "N5-C6", "length_angstrom": 1.456}
{"bond": "C6-C7", "length_angstrom": 1.520}
{"bond": "C7-C8", "length_angstrom": 1.526}
{"bond": "C8-C9", "length_angstrom": 1.527}
{"bond": "C9-N10", "length_angstrom": 1.459}
{"bond": "N10-C11", "length_angstrom": 1.460}
{"bond": "C11-C12", "length_angstrom": 1.525}
{"bond": "C4-C13", "length_angstrom": 1.525}
{"bond": "C13-C14", "length_angstrom": 1.526}
{"bond": "C14-C1", "length_angstrom": 1.524}
{"bond": "C12-C7", "length_angstrom": 1.526}

{"angle": "C2-C1-C14", "value_degrees": 110.8}
{"angle": "C1-C2-C3", "value_degrees": 111.0}
{"angle": "C2-C3-C4", "value_degrees": 111.8}
{"angle": "C3-C4-N5", "value_degrees": 109.3}
{"angle": "C3-C4-C13", "value_degrees": 109.9}
{"angle": "N5-C4-C13", "value_degrees": 110.9}
{"angle": "C4-N5-C6", "value_degrees": 114.1}
{"angle": "N5-C6-C7", "value_degrees": 111.5}
{"angle": "C6-C7-C8", "value_degrees": 111.1}
{"angle": "C6-C7-C12", "value_degrees": 112.1}
{"angle": "C8-C7-C12", "value_degrees": 109.6}
{"angle": "C7-C8-C9", "value_degrees": 111.1}
{"angle": "C8-C9-N10", "value_degrees": 114.0}
{"angle": "C9-N10-C11", "value_degrees": 111.4}